Conformers (computed, gas phase, atoms numbered as in the SMILES, hydrogens last, ±0.004 eV):

CCN(C)[C@@H]1CCCC[C@@H]1C(=O)Oc1nnsn1

| conformer | shape | relative energy (eV) |
| --- | --- | --- |
| 1 | C1-C2-N3-C4 66°; C2-N3-C5-C6 -44°; C9-C10-C11-O12 -57°; C10-C11-O13-C14 178°; C11-O13-C14-N15 -100°; N3 on C5 equatorial; C11 on C10 axial | 0.000 |
| 2 | C1-C2-N3-C4 65°; C2-N3-C5-C6 -43°; C9-C10-C11-O12 -54°; C10-C11-O13-C14 176°; C11-O13-C14-N15 -86°; N3 on C5 equatorial; C11 on C10 axial | 0.000 |
| 3 | C1-C2-N3-C4 -172°; C2-N3-C5-C6 -174°; C9-C10-C11-O12 -61°; C10-C11-O13-C14 179°; C11-O13-C14-N15 -84°; N3 on C5 equatorial; C11 on C10 axial | 0.011 |
| 4 | C1-C2-N3-C4 78°; C2-N3-C5-C6 -165°; C9-C10-C11-O12 116°; C10-C11-O13-C14 -176°; C11-O13-C14-N15 85°; N3 on C5 equatorial; C11 on C10 axial | 0.045 |
| 5 | C1-C2-N3-C4 84°; C2-N3-C5-C6 -162°; C9-C10-C11-O12 157°; C10-C11-O13-C14 -178°; C11-O13-C14-N15 81°; N3 on C5 axial; C11 on C10 equatorial | 0.089 |

CCN(C)[C@@H]1CCCC[C@H]1C(=O)Oc1nnsn1

| conformer | shape | relative energy (eV) |
| --- | --- | --- |
| 1 | C1-C2-N3-C4 164°; C2-N3-C5-C6 -77°; C9-C10-C11-O12 -115°; C10-C11-O13-C14 179°; C11-O13-C14-N15 -94°; N3 on C5 equatorial; C11 on C10 equatorial | 0.000 |
| 2 | C1-C2-N3-C4 65°; C2-N3-C5-C6 -79°; C9-C10-C11-O12 52°; C10-C11-O13-C14 -174°; C11-O13-C14-N15 90°; N3 on C5 equatorial; C11 on C10 equatorial | 0.001 |
| 3 | C1-C2-N3-C4 159°; C2-N3-C5-C6 -79°; C9-C10-C11-O12 -112°; C10-C11-O13-C14 180°; C11-O13-C14-N15 -87°; N3 on C5 equatorial; C11 on C10 equatorial | 0.002 |
| 4 | C1-C2-N3-C4 164°; C2-N3-C5-C6 -78°; C9-C10-C11-O12 55°; C10-C11-O13-C14 178°; C11-O13-C14-N15 -84°; N3 on C5 equatorial; C11 on C10 equatorial | 0.011 |

CS(=O)(=O)Cc1cnc(OC(F)(F)F)cc1NO

| conformer | shape | relative energy (eV) |
| --- | --- | --- |
| 1 | C1-S2-C5-C6 -57°; S2-C5-C6-C7 104°; N8-C9-O10-C11 0°; C9-O10-C11-F12 180°; C15-C16-N17-O18 -11°; hydrogen bond N17-H···O3 1.96 Å | 0.000 |
| 2 | C1-S2-C5-C6 179°; S2-C5-C6-C7 -99°; N8-C9-O10-C11 -2°; C9-O10-C11-F12 -179°; C15-C16-N17-O18 10°; hydrogen bond N17-H···O3 1.99 Å | 0.068 |
| 3 | C1-S2-C5-C6 -57°; S2-C5-C6-C7 104°; N8-C9-O10-C11 -179°; C9-O10-C11-F12 179°; C15-C16-N17-O18 -11°; hydrogen bond N17-H···O4 1.95 Å | 0.071 |

[N-]=[N+]=CC(=O)CCl

| conformer | shape | relative energy (eV) |
| --- | --- | --- |
| 1 | N2-C3-C4-O5 0°; C3-C4-C6-Cl7 -1° | 0.000 |
| 2 | N2-C3-C4-O5 178°; C3-C4-C6-Cl7 -65° | 0.104 |
| 3 | N2-C3-C4-O5 180°; C3-C4-C6-Cl7 179° | 0.181 |

OC/N=C/C=C\C1CC1

| conformer | shape | relative energy (eV) |
| --- | --- | --- |
| 1 | H10-O1-C2-N3 -79°; O1-C2-N3-C4 -4°; N3-C4-C5-C6 180°; C5-C6-C7-C8 146° | 0.000 |
| 2 | H10-O1-C2-N3 43°; O1-C2-N3-C4 129°; N3-C4-C5-C6 -179°; C5-C6-C7-C8 146° | 0.027 |
| 3 | H10-O1-C2-N3 -47°; O1-C2-N3-C4 -127°; N3-C4-C5-C6 -180°; C5-C6-C7-C8 124° | 0.122 |
| 4 | H10-O1-C2-N3 46°; O1-C2-N3-C4 129°; N3-C4-C5-C6 180°; C5-C6-C7-C8 144° | 0.130 |
| 5 | H10-O1-C2-N3 -47°; O1-C2-N3-C4 -127°; N3-C4-C5-C6 178°; C5-C6-C7-C8 146° | 0.130 |

OC/N=C\C=C\C1CC1

| conformer | shape | relative energy (eV) |
| --- | --- | --- |
| 1 | H10-O1-C2-N3 17°; O1-C2-N3-C4 172°; N3-C4-C5-C6 179°; C5-C6-C7-C8 10° | 0.000 |
| 2 | H10-O1-C2-N3 -58°; O1-C2-N3-C4 -67°; N3-C4-C5-C6 -177°; C5-C6-C7-C8 35° | 0.048 |
| 3 | H10-O1-C2-N3 60°; O1-C2-N3-C4 66°; N3-C4-C5-C6 178°; C5-C6-C7-C8 -79° | 0.051 |
| 4 | H10-O1-C2-N3 -60°; O1-C2-N3-C4 -67°; N3-C4-C5-C6 -177°; C5-C6-C7-C8 -75° | 0.055 |
| 5 | H10-O1-C2-N3 31°; O1-C2-N3-C4 153°; N3-C4-C5-C6 31°; C5-C6-C7-C8 -12° | 0.142 |